Conformers (computed, gas phase, atoms numbered as in the SMILES, hydrogens last, machine-learned potential, ±0.4 kJ/mol)

O=C[C@H](/C=C\C(F)F)c1ccccc1:

conformer: shape | relative energy (kJ/mol)
1: O1-C2-C3-C4 5°; C2-C3-C4-C5 -178°; C4-C5-C6-F7 -54°; C2-C3-C9-C10 -110° | 0.00
2: O1-C2-C3-C4 4°; C2-C3-C4-C5 179°; C4-C5-C6-F7 -120°; C2-C3-C9-C10 -92° | 1.54
3: O1-C2-C3-C4 0°; C2-C3-C4-C5 56°; C4-C5-C6-F7 33°; C2-C3-C9-C10 64° | 2.09
4: O1-C2-C3-C4 9°; C2-C3-C4-C5 144°; C4-C5-C6-F7 -122°; C2-C3-C9-C10 -123° | 2.75
5: O1-C2-C3-C4 9°; C2-C3-C4-C5 140°; C4-C5-C6-F7 23°; C2-C3-C9-C10 57° | 5.32

CC(C)(C)C(=O)CCC(=O)[N+](=O)[O-]:

1: C1-C2-C5-O6 -18°; C2-C5-C7-C8 168°; C5-C7-C8-C9 -64°; C7-C8-C9-O10 -15°; C8-C9-N11-O12 12° | 0.00
2: C1-C2-C5-O6 -136°; C2-C5-C7-C8 161°; C5-C7-C8-C9 41°; C7-C8-C9-O10 -139°; C8-C9-N11-O12 16° | 2.18
3: C1-C2-C5-O6 -95°; C2-C5-C7-C8 -176°; C5-C7-C8-C9 36°; C7-C8-C9-O10 -144°; C8-C9-N11-O12 -164° | 3.13
4: C1-C2-C5-O6 178°; C2-C5-C7-C8 179°; C5-C7-C8-C9 -65°; C7-C8-C9-O10 -23°; C8-C9-N11-O12 -168° | 3.54